Geometry and vibrations, computed (gas phase, Å, at the energy minimum)

**NC[C@@H]1C[C@@H](C(=O)O)C(=O)O1, C6H9NO4**

Harmonic vibrations (cm^-1): 61, 76, 100, 152, 204, 252, 260, 282, 360, 424, 454, 566, 586, 625, 667, 744, 778, 791, 835, 852, 877, 931, 991, 1016, 1027, 1049, 1115, 1129, 1196, 1201, 1222, 1239, 1281, 1306, 1325, 1356, 1398, 1402, 1426, 1444, 1499, 1504, 1665, 1799, 1844, 3022, 3069, 3090, 3092, 3106, 3150, 3518, 3548, 3605
Zero-point energy: 422 kJ/mol
Entropy at 298.15 K (vibrations below 60 cm^-1 counted as 60): 415.8 J/(mol K)
Rotational constants (GHz): 1.970, 0.816, 0.685

20
C6H9NO4
O 0.643 -1.458 -0.056
H -1.747 -1.408 1.204
C 0.057 -0.930 -1.133
N -1.442 -0.542 1.627
C 0.739 0.902 0.241
H 0.149 -1.641 2.556
H -2.068 -0.361 2.399
H 0.124 0.097 2.848
O -0.161 0.791 -3.382
O -0.285 -1.593 -2.081
C 0.222 1.354 -2.234
H 1.919 -0.614 1.293
O 0.745 2.432 -2.191
H -0.420 -0.135 -3.212
C 0.899 -0.445 0.954
H 0.263 1.636 0.885
C -0.105 0.565 -0.974
C -0.067 -0.672 2.099
H -1.166 0.724 -0.768
H 1.702 1.296 -0.076

**NC[C@@H]1C[C@H](C(=O)O)C(=O)O1, C6H9NO4**

Harmonic vibrations (cm^-1): 48, 64, 100, 171, 211, 249, 277, 292, 327, 420, 432, 587, 609, 625, 644, 689, 760, 793, 841, 854, 881, 938, 988, 1005, 1035, 1062, 1127, 1134, 1194, 1209, 1238, 1240, 1272, 1307, 1334, 1351, 1390, 1420, 1432, 1450, 1503, 1508, 1662, 1802, 1846, 3012, 3035, 3063, 3084, 3095, 3157, 3522, 3529, 3610
Zero-point energy: 421 kJ/mol
Entropy at 298.15 K (vibrations below 60 cm^-1 counted as 60): 417.1 J/(mol K)
Rotational constants (GHz): 1.879, 0.794, 0.658

20
C6H9NO4
H 3.168 0.444 -1.332
N 2.287 0.506 -0.843
H 2.212 1.446 -0.478
H -0.384 -2.063 -0.297
O -3.179 1.231 -0.727
H 0.795 -1.242 1.631
H 0.082 -0.653 -1.262
O -2.587 -0.568 -1.886
O 0.405 0.733 1.227
C 2.232 -0.460 0.243
H 2.527 -1.439 -0.139
C -0.228 -0.989 -0.275
H -2.821 1.722 0.038
H 2.891 -0.223 1.084
H -2.023 -0.770 0.928
C -0.865 0.977 0.902
O -1.425 2.010 1.174
C 0.816 -0.584 0.760
C -1.455 -0.213 0.176
C -2.447 0.134 -0.926

**O=CN1CC[C@@H](Cl)C1, C5H8ClNO**

Harmonic vibrations (cm^-1): 26, 138, 195, 220, 298, 353, 365, 506, 628, 718, 757, 856, 895, 939, 962, 1000, 1028, 1070, 1099, 1196, 1202, 1234, 1240, 1289, 1315, 1333, 1360, 1373, 1416, 1451, 1486, 1515, 1530, 1746, 2983, 3038, 3047, 3059, 3108, 3128, 3144, 3145
Zero-point energy: 343 kJ/mol
Entropy at 298.15 K (vibrations below 60 cm^-1 counted as 60): 365.5 J/(mol K)
Rotational constants (GHz): 3.190, 1.134, 0.992

16
C5H8ClNO
H 1.645 -0.809 1.046
H -0.375 -0.577 2.400
H 1.723 0.875 1.597
C -0.279 -0.001 1.487
C 0.979 0.597 -0.450
O -1.689 -0.879 -2.401
H -0.007 0.175 -2.851
H -0.901 -1.727 0.350
N -0.231 -0.123 -0.839
C -0.670 -0.285 -2.103
C 1.155 0.166 1.002
H 1.822 0.314 -1.077
H -2.033 -0.376 0.225
H 0.832 1.676 -0.516
Cl -0.989 1.611 1.835
C -0.981 -0.638 0.297

**O[C@@H](C1CCCCC1)[C@H]1CC[C@@H]2CCC[C@H]2C1, C16H28O**

Harmonic vibrations (cm^-1): 41, 49, 72, 78, 104, 132, 173, 192, 225, 240, 255, 264, 286, 307, 332, 345, 376, 423, 442, 458, 465, 499, 503, 554, 608, 634, 700, 770, 792, 796, 802, 844, 863, 872, 885, 910, 914, 923, 926, 939, 961, 974, 999, 1012, 1026, 1037, 1053, 1056, 1069, 1086, 1088, 1097, 1116, 1125, 1129, 1140, 1149, 1165, 1171, 1181, 1217, 1218, 1244, 1248, 1266, 1268, 1284, 1293, 1297, 1302, 1310, 1312, 1324, 1328, 1332, 1333, 1336, 1347, 1360, 1365, 1374, 1378, 1388, 1389, 1391, 1394, 1407, 1409, 1412, 1438, 1484, 1488, 1490, 1492, 1494, 1494, 1498, 1500, 1502, 1511, 1521, 2952, 2967, 2980, 2996, 2997, 3001, 3013, 3014, 3016, 3018, 3021, 3023, 3033, 3035, 3036, 3054, 3063, 3065, 3066, 3072, 3073, 3076, 3082, 3085, 3094, 3108, 3112, 3849
Zero-point energy: 1100 kJ/mol
Entropy at 298.15 K (vibrations below 60 cm^-1 counted as 60): 533.6 J/(mol K)
Rotational constants (GHz): 0.972, 0.221, 0.195

45
C16H28O
H -1.955 -1.781 0.540
C 4.720 0.252 0.781
H 1.486 -0.798 1.444
H -4.497 -1.819 0.574
H -4.318 -2.604 -2.320
C -3.240 -0.428 -0.469
C 3.610 -0.748 1.082
H 4.298 0.452 -1.316
C 4.366 1.098 -0.436
C 2.264 -0.052 1.271
C -0.724 -0.483 -0.624
H 0.388 2.098 -0.714
H -5.315 -1.069 -0.791
H 3.535 -1.456 0.251
C -1.990 -1.298 -0.447
H -1.852 2.206 1.250
C -4.359 -1.464 -0.450
H 4.857 0.909 1.646
H 0.152 -1.132 -0.568
H 1.825 0.164 -0.813
H -0.725 -0.032 -1.624
H 1.260 3.101 1.146
C 1.906 0.814 0.065
C -1.927 1.464 0.457
C -3.828 -2.609 -1.347
C 0.563 1.534 0.214
H -4.029 -3.581 -0.898
C -3.189 0.619 0.624
H -3.260 0.087 -1.440
H -0.531 0.158 1.417
C 3.032 1.807 -0.229
H -4.074 1.259 0.602
H 3.145 2.498 0.614
H -1.996 2.015 -0.488
H -1.717 -3.269 -1.375
O 0.582 2.445 1.314
C -2.306 -2.360 -1.496
H 5.667 -0.266 0.622
H 2.297 0.581 2.161
H -3.178 0.121 1.599
H 3.855 -1.332 1.971
C -0.643 0.626 0.432
H -2.082 -1.957 -2.486
H 5.152 1.828 -0.637
H 2.777 2.406 -1.108

**N#C/C=C/[C@@]1(C=O)C[C@H]2[C@@H](CN1)C[C@H](S)[C@@H]1C[C@@H](C(N)=O)CC[C@@H]12, C18H25N3O2S**

Harmonic vibrations (cm^-1): 21, 28, 36, 46, 68, 97, 107, 114, 134, 138, 156, 166, 167, 184, 188, 204, 220, 225, 257, 283, 302, 326, 332, 343, 357, 376, 382, 403, 423, 466, 472, 494, 508, 525, 570, 581, 590, 613, 625, 648, 692, 715, 725, 763, 783, 785, 810, 828, 853, 871, 883, 901, 921, 933, 944, 949, 975, 979, 1000, 1003, 1012, 1029, 1037, 1055, 1067, 1077, 1081, 1094, 1107, 1114, 1120, 1129, 1141, 1162, 1168, 1183, 1206, 1230, 1240, 1259, 1260, 1280, 1284, 1287, 1296, 1306, 1308, 1316, 1321, 1329, 1338, 1346, 1356, 1370, 1377, 1378, 1384, 1388, 1396, 1406, 1412, 1415, 1421, 1441, 1484, 1487, 1494, 1499, 1504, 1507, 1525, 1626, 1682, 1761, 1780, 2276, 2695, 2916, 2968, 2980, 2990, 3004, 3024, 3028, 3030, 3034, 3037, 3054, 3058, 3063, 3065, 3074, 3079, 3081, 3091, 3094, 3158, 3203, 3510, 3607, 3750
Zero-point energy: 1086 kJ/mol
Entropy at 298.15 K (vibrations below 60 cm^-1 counted as 60): 667.6 J/(mol K)
Rotational constants (GHz): 0.358, 0.121, 0.103

49
C18H25N3O2S
H -1.792 0.264 -1.436
H 1.182 3.775 0.799
H -1.956 -2.731 -1.296
C 1.092 2.738 1.129
C 1.947 -1.517 -3.836
H 1.273 1.911 -0.848
H -0.383 2.231 -0.369
C 0.578 1.860 -0.006
C 0.661 -1.930 -0.623
H -2.569 -1.644 -2.533
C -0.434 0.243 1.679
C 1.874 -2.307 -2.761
C 0.077 -0.523 -0.727
H 0.105 -2.528 0.105
H 1.056 -1.050 -4.232
O 1.866 3.130 3.990
H -1.931 -1.831 0.767
H -0.733 1.155 3.613
C 0.460 0.401 0.440
N 0.087 4.517 3.923
H 2.775 -2.764 -2.367
H -0.822 4.721 3.560
H 0.949 0.872 3.194
N -0.556 -2.094 -2.764
S -2.684 1.811 0.903
H 1.468 0.110 0.762
H -0.248 -0.766 2.069
C 0.797 3.439 3.497
H 2.089 2.407 1.429
N 4.193 -1.036 -5.027
C -1.438 -0.654 -0.965
H -2.438 -0.074 2.315
C -1.707 -1.846 -1.898
O -0.338 -4.807 -2.267
C 0.531 -4.106 -1.816
H 0.441 5.045 4.700
H -3.943 1.359 0.902
C 3.192 -1.257 -4.488
C 0.177 2.660 2.351
H -0.789 3.100 2.101
H 1.699 -1.904 -0.287
C -2.212 -0.864 0.333
H -0.812 -2.793 -3.453
H 1.348 -4.532 -1.203
C -0.011 1.205 2.793
C 0.591 -2.595 -2.026
H -3.281 -0.924 0.115
C -1.941 0.202 1.384
H 0.511 -0.080 -1.627

**N#C/C=C/[C@@]1(C=O)C[C@H]2[C@H](CN1)C[C@@H](S)[C@@H]1C[C@@H](C(N)=O)CC[C@@H]12, C18H25N3O2S**

Harmonic vibrations (cm^-1): 22, 31, 36, 46, 66, 82, 88, 103, 119, 125, 133, 142, 173, 196, 204, 207, 240, 260, 276, 281, 285, 310, 314, 336, 372, 381, 390, 394, 432, 458, 485, 500, 506, 524, 543, 558, 566, 578, 620, 644, 696, 717, 726, 737, 744, 803, 812, 820, 844, 851, 880, 894, 921, 928, 937, 953, 968, 985, 999, 1004, 1013, 1033, 1047, 1064, 1074, 1081, 1092, 1094, 1105, 1112, 1120, 1137, 1141, 1152, 1165, 1187, 1210, 1213, 1231, 1248, 1252, 1261, 1278, 1282, 1287, 1297, 1319, 1322, 1326, 1333, 1337, 1346, 1355, 1360, 1374, 1382, 1386, 1388, 1398, 1404, 1410, 1415, 1424, 1424, 1485, 1486, 1488, 1493, 1498, 1499, 1505, 1627, 1682, 1759, 1780, 2276, 2705, 2943, 2967, 3000, 3001, 3011, 3018, 3021, 3028, 3030, 3040, 3045, 3056, 3071, 3072, 3073, 3080, 3087, 3088, 3098, 3160, 3199, 3539, 3610, 3753
Zero-point energy: 1085 kJ/mol
Entropy at 298.15 K (vibrations below 60 cm^-1 counted as 60): 673.8 J/(mol K)
Rotational constants (GHz): 0.310, 0.134, 0.112

49
C18H25N3O2S
H 1.851 -0.008 1.991
H 1.002 1.831 3.397
C 0.513 0.948 -2.186
H 0.885 2.363 0.334
O -0.889 -1.993 4.894
N -0.400 0.329 3.623
H 0.614 -0.280 -6.543
C -3.005 1.094 2.950
H 0.927 -1.898 -3.019
H -0.407 1.987 2.362
C 0.314 1.268 2.766
C 2.402 1.098 -0.488
C -2.527 -0.068 2.495
C -0.058 0.020 -3.270
H 4.432 -0.003 -1.052
H 2.157 -0.364 -1.993
N 0.107 -0.268 -5.677
H 1.011 1.794 -2.660
H -2.438 1.678 3.662
C 1.679 1.708 0.707
C 1.500 0.177 -1.310
H -1.091 0.306 -3.487
C -4.267 1.603 2.512
H 2.773 1.894 -1.133
C -1.492 -1.807 3.868
C -0.049 -1.455 -2.808
C 0.737 -0.852 -0.457
S 3.877 0.216 0.145
C 1.060 0.639 1.594
H -2.271 -2.509 3.525
H -0.305 1.344 -1.580
C 0.094 -0.223 0.785
O 1.916 0.487 -4.565
H 1.461 -1.598 -0.114
C -1.203 -0.648 2.925
H 2.368 2.334 1.280
H 0.215 -0.149 4.269
N -5.283 2.028 2.153
C 0.754 0.125 -4.549
H -3.112 -0.646 1.788
H 0.312 -1.928 2.064
H -0.781 -2.027 -3.378
H -0.721 0.434 0.449
H -1.313 -1.073 -1.129
C -0.343 -1.549 -1.317
C -0.499 -1.288 1.702
H -0.449 -2.593 -1.024
H -0.853 -0.552 -5.664
H -1.206 -1.925 1.165